Heats of reaction, computed (gas phase, 298.15 K, machine-learned potential, ±3 kJ/mol)

{"reaction": "CS(=O)C1C=CCCC1CCO + water (O) -> CS(=O)C1CC(O)CCC1CCO", "type": "addition of water to the C=C bond", "reaction_enthalpy_kj_per_mol": -21.9, "delta_g_kj_per_mol": 17.6}
{"reaction": "CS(=O)C1C=CCCC1CF + chlorine (ClCl) -> CS(=O)C1C=CCC(Cl)C1CF + hydrogen chloride (Cl)", "type": "chlorination of a saturated carbon", "reaction_enthalpy_kj_per_mol": -124.8, "delta_g_kj_per_mol": -122.0}
{"reaction": "CS(=O)C1C=CCCC1c1ccc(N)cc1 + hydrogen ([H][H]) -> CS(=O)C1CCCCC1c1ccc(N)cc1", "type": "hydrogenation of the C=C bond", "reaction_enthalpy_kj_per_mol": -119.0, "delta_g_kj_per_mol": -80.4}